**Calculated vibrations (isolated molecules, harmonic)**

NC[C@@]12CCNC[C@]1(S)CCOC2, C9H18N2OS:

Vibrational wavenumbers, cm⁻¹: 98, 142, 168, 172, 199, 209, 224, 256, 260, 301, 346, 355, 371, 394, 417, 440, 462, 495, 517, 559, 634, 659, 740, 802, 841, 865, 869, 905, 908, 915, 923, 971, 992, 1011, 1034, 1049, 1078, 1100, 1117, 1129, 1147, 1153, 1177, 1190, 1215, 1239, 1245, 1266, 1271, 1309, 1327, 1339, 1347, 1356, 1371, 1385, 1392, 1419, 1426, 1431, 1478, 1485, 1499, 1500, 1502, 1512, 1513, 1519, 1665, 2696, 2927, 2977, 2991, 3006, 3022, 3035, 3062, 3063, 3075, 3084, 3096, 3108, 3112, 3124, 3512, 3540, 3596
Zero-point energy: 172.4 kcal/mol
Entropy at 298.15 K (vibrations below 60 cm^-1 counted as 60): 449.1 J/(mol K)
Rotational constants (GHz): 0.806, 0.708, 0.650

N[C@@H](C(=O)NCCl)[C@@H]1CO1, C5H9ClN2O2:

Vibrational wavenumbers, cm⁻¹: 45, 72, 83, 110, 160, 195, 223, 286, 338, 349, 418, 477, 538, 613, 686, 699, 780, 809, 856, 872, 937, 976, 1030, 1076, 1104, 1127, 1154, 1172, 1191, 1219, 1256, 1276, 1288, 1333, 1346, 1405, 1445, 1481, 1540, 1566, 1679, 1765, 3049, 3120, 3130, 3163, 3207, 3221, 3505, 3539, 3582
Zero-point energy: 95.1 kcal/mol
Entropy at 298.15 K (vibrations below 60 cm^-1 counted as 60): 429.1 J/(mol K)
Rotational constants (GHz): 1.698, 0.807, 0.640

N[C@@H](C(=O)NCCl)[C@H]1CO1, C5H9ClN2O2:

Vibrational wavenumbers, cm⁻¹: 35, 52, 83, 102, 173, 244, 282, 295, 342, 375, 418, 473, 613, 654, 698, 707, 743, 824, 848, 886, 940, 970, 1012, 1044, 1102, 1148, 1155, 1169, 1185, 1195, 1261, 1282, 1288, 1342, 1350, 1382, 1440, 1483, 1531, 1546, 1654, 1765, 3036, 3124, 3129, 3172, 3200, 3228, 3497, 3577, 3589
Zero-point energy: 95.3 kcal/mol
Entropy at 298.15 K (vibrations below 60 cm^-1 counted as 60): 426.6 J/(mol K)
Rotational constants (GHz): 1.805, 0.665, 0.594

CSc1cccc(NCCO)c1, C9H13NOS:

Vibrational wavenumbers, cm⁻¹: 40, 55, 63, 111, 155, 180, 198, 247, 256, 291, 359, 396, 427, 439, 448, 519, 530, 587, 642, 689, 698, 750, 778, 857, 858, 868, 896, 936, 976, 978, 988, 1008, 1074, 1106, 1121, 1123, 1155, 1191, 1218, 1281, 1287, 1325, 1356, 1362, 1388, 1393, 1432, 1449, 1476, 1492, 1495, 1505, 1516, 1541, 1626, 1650, 3017, 3024, 3047, 3098, 3108, 3138, 3148, 3173, 3192, 3196, 3224, 3621, 3792
Zero-point energy: 130.9 kcal/mol
Entropy at 298.15 K (vibrations below 60 cm^-1 counted as 60): 466.0 J/(mol K)
Rotational constants (GHz): 1.391, 0.430, 0.349

C=CCCC(=O)/N=C/c1ccc([N+](=O)[O-])cc1, C12H12N2O3:

Vibrational wavenumbers, cm⁻¹: 24, 26, 53, 54, 72, 78, 109, 118, 170, 196, 232, 257, 322, 338, 346, 418, 419, 436, 486, 507, 538, 592, 639, 652, 669, 690, 706, 766, 822, 854, 859, 868, 879, 899, 940, 944, 987, 991, 1007, 1014, 1022, 1033, 1046, 1092, 1117, 1131, 1189, 1214, 1231, 1246, 1270, 1321, 1323, 1345, 1355, 1366, 1385, 1399, 1445, 1458, 1470, 1492, 1532, 1588, 1649, 1650, 1681, 1693, 1768, 3044, 3058, 3071, 3094, 3124, 3137, 3147, 3190, 3211, 3233, 3236, 3238
Zero-point energy: 140.5 kcal/mol
Entropy at 298.15 K (vibrations below 60 cm^-1 counted as 60): 540.4 J/(mol K)
Rotational constants (GHz): 1.150, 0.184, 0.180

C=CCCC(=O)/N=C\c1ccc([N+](=O)[O-])cc1, C12H12N2O3:

Vibrational wavenumbers, cm⁻¹: 17, 29, 41, 59, 75, 83, 108, 123, 163, 203, 254, 279, 303, 334, 359, 416, 417, 465, 505, 524, 536, 599, 632, 640, 665, 692, 720, 762, 795, 836, 853, 868, 872, 880, 941, 946, 970, 990, 993, 1006, 1021, 1032, 1054, 1110, 1128, 1132, 1157, 1207, 1221, 1235, 1263, 1325, 1327, 1350, 1360, 1385, 1387, 1414, 1455, 1461, 1462, 1484, 1534, 1588, 1648, 1652, 1696, 1719, 1760, 3038, 3048, 3082, 3103, 3107, 3131, 3146, 3187, 3229, 3235, 3238, 3239
Zero-point energy: 140.5 kcal/mol
Entropy at 298.15 K (vibrations below 60 cm^-1 counted as 60): 537.0 J/(mol K)
Rotational constants (GHz): 0.783, 0.279, 0.224